# Conformers (computed, isolated molecules, atoms numbered as in the SMILES, hydrogens last, ±0.1 kcal/mol)

## COC(=O)c1cc(C#N)cc(SC)c1

conformer: shape, ΔE (kcal/mol)
1: C1-O2-C3-O4 -1°; O2-C3-C5-C6 -2°; C10-C11-S12-C13 179°, 0.00
2: C1-O2-C3-O4 0°; O2-C3-C5-C6 -1°; C10-C11-S12-C13 1°, 0.24
3: C1-O2-C3-O4 0°; O2-C3-C5-C6 180°; C10-C11-S12-C13 -1°, 0.36
4: C1-O2-C3-O4 0°; O2-C3-C5-C6 179°; C10-C11-S12-C13 178°, 0.54

## COCCC(=O)O[C@@H](C)C[C@@H]1CO1

1: C1-O2-C3-C4 -172°; O2-C3-C4-C5 60°; C3-C4-C5-O6 69°; C4-C5-O7-C8 170°; C5-O7-C8-C9 92°, 0.00
2: C1-O2-C3-C4 -175°; O2-C3-C4-C5 64°; C3-C4-C5-O6 58°; C4-C5-O7-C8 177°; C5-O7-C8-C9 98°, 0.13
3: C1-O2-C3-C4 -66°; O2-C3-C4-C5 -46°; C3-C4-C5-O6 127°; C4-C5-O7-C8 174°; C5-O7-C8-C9 94°, 0.86
4: C1-O2-C3-C4 -177°; O2-C3-C4-C5 59°; C3-C4-C5-O6 -133°; C4-C5-O7-C8 -179°; C5-O7-C8-C9 142°, 1.02
5: C1-O2-C3-C4 180°; O2-C3-C4-C5 177°; C3-C4-C5-O6 -11°; C4-C5-O7-C8 180°; C5-O7-C8-C9 81°, 1.17